Bond dissociation enthalpy by substituent (computed, gas phase, 298.15 K, machine-learned potential, ±1.9 kJ/mol)

substituent,molecule,product,bond dissociation enthalpy (kJ/mol)
methyl,Cc1cccc(O)c1,Cc1c[c]cc(O)c1 + [H],471
amino,Nc1cccc(O)c1,Nc1c[c]cc(O)c1 + [H],471
cyclopropyl,Oc1cccc(C2CC2)c1,Oc1c[c]cc(C2CC2)c1 + [H],471
methylthio,CSc1cccc(O)c1,CSc1c[c]cc(O)c1 + [H],471
mercapto,Oc1cccc(S)c1,Oc1c[c]cc(S)c1 + [H],471
phenyl,Oc1cccc(-c2ccccc2)c1,Oc1c[c]cc(-c2ccccc2)c1 + [H],471
vinyl,C=Cc1cccc(O)c1,C=Cc1c[c]cc(O)c1 + [H],472
hydroxy,Oc1cccc(O)c1,Oc1c[c]cc(O)c1 + [H],472
fluoro,Oc1cccc(F)c1,Oc1c[c]cc(F)c1 + [H],472
chloro,Oc1cccc(Cl)c1,Oc1c[c]cc(Cl)c1 + [H],473
methoxycarbonyl,COC(=O)c1cccc(O)c1,COC(=O)c1c[c]cc(O)c1 + [H],473
acetoxy,CC(=O)Oc1cccc(O)c1,CC(=O)Oc1c[c]cc(O)c1 + [H],473

substituent,molecule,product,bond dissociation enthalpy (kJ/mol)
H,COC(C)(O)c1ccc(C)cc1,CO[C](C)c1ccc(C)cc1 + [OH],380
trifluoromethyl,COC(O)(CC(F)(F)F)c1ccc(C)cc1,CO[C](CC(F)(F)F)c1ccc(C)cc1 + [OH],381
cyanomethyl,COC(O)(CCC#N)c1ccc(C)cc1,CO[C](CCC#N)c1ccc(C)cc1 + [OH],383
hydroxymethyl,COC(O)(CCO)c1ccc(C)cc1,CO[C](CCO)c1ccc(C)cc1 + [OH],386
acetyl,COC(O)(CC(C)=O)c1ccc(C)cc1,CO[C](CC(C)=O)c1ccc(C)cc1 + [OH],388
methylthio,COC(O)(CSC)c1ccc(C)cc1,CO[C](CSC)c1ccc(C)cc1 + [OH],389

substituent,molecule,product,bond dissociation enthalpy (kJ/mol)
dihydroxyboryl,OCC(O)(O)B(O)O,OC[C](O)B(O)O + [OH],364
4-methoxyphenyl,COc1ccc(C(O)(O)CO)cc1,COc1ccc([C](O)CO)cc1 + [OH],383
dimethylphosphino,CP(C)C(O)(O)CO,CP(C)[C](O)CO + [OH],399
H,OCC(O)O,O[CH]CO + [OH],419
dimethylamino,CN(C)C(O)(O)CO,CN(C)[C](O)CO + [OH],422
trifluoromethoxy,OCC(O)(O)OC(F)(F)F,OC[C](O)OC(F)(F)F + [OH],445